Computed bond strengths (isolated molecules, 298.15 K, ±0.02 eV)

[O-][N+]#CCF:

bond	radicals formed	bond dissociation enthalpy (eV)
C-F	[CH2]C#[N+][O-] + fluorine atom ([F])	4.064
C-C	[C]#[N+][O-] + [CH2]F	4.019
C-H	[O-][N+]#C[CH]F + hydrogen atom ([H])	3.797

O=CC1CN1CO:

bond	radicals formed	bond dissociation enthalpy (eV)
C-H	O=CC1[CH]N1CO + hydrogen atom ([H])	4.592
O-H	[O]CN1CC1C=O + hydrogen atom ([H])	4.524
C-H	O=C[C]1CN1CO + hydrogen atom ([H])	4.104
C-H	O=CC1CN1[CH]O + hydrogen atom ([H])	4.099
C-O	[CH2]N1CC1C=O + hydroxyl radical ([OH])	4.077
C-H	O=[C]C1CN1CO + hydrogen atom ([H])	3.963
C-C	formyl radical ([CH]=O) + OCN1[CH]C1	3.904
C-N	O=CC1C[N]1 + [CH2]O	3.511

N#CC[SiH2][N+](=O)[O-]:

bond	radicals formed	bond dissociation enthalpy (eV)
C-C	[C]#N + [CH2][SiH2][N+](=O)[O-]	5.088
C-H	N#C[CH][SiH2][N+](=O)[O-] + hydrogen atom ([H])	4.072
Si-H	N#CC[SiH][N+](=O)[O-] + hydrogen atom ([H])	4.068
C-Si	[CH2]C#N + O=[N+]([O-])[SiH2]	3.592
N-Si	N#CC[SiH2] + O=[N+][O-]	2.872

CC(=O)ON=CC#N:

bond	radicals formed	bond dissociation enthalpy (eV)
C-C	[CH]=NOC(C)=O + [C]#N	5.218
C-H	CC(=O)ON=[C]C#N + hydrogen atom ([H])	4.501
C-H	[CH2]C(=O)ON=CC#N + hydrogen atom ([H])	4.272
C-C	methyl radical ([CH3]) + N#CC=NO[C]=O	4.102
C-O	acetyl radical (C[C]=O) + N#CC=N[O]	3.114
N-O	CC([O])=O + [N]=CC#N	2.282

NCC1CCCC(F)C1:

bond	radicals formed	bond dissociation enthalpy (eV)
C-F	NCC1C[CH]CCC1 + fluorine atom ([F])	5.008
C-H	NCC1[CH]C(F)CCC1 + hydrogen atom ([H])	4.352
C-H	NCC1CC[CH]C(F)C1 + hydrogen atom ([H])	4.341
C-H	NCC1[CH]CCC(F)C1 + hydrogen atom ([H])	4.300
C-H	NCC1C[CH]CC(F)C1 + hydrogen atom ([H])	4.296
N-H	[NH]CC1CCCC(F)C1 + hydrogen atom ([H])	4.295
C-H	NCC1CCC[C](F)C1 + hydrogen atom ([H])	4.258
C-H	NC[C]1CCCC(F)C1 + hydrogen atom ([H])	4.226
C-H	N[CH]C1CCCC(F)C1 + hydrogen atom ([H])	3.994
C-N	amino radical ([NH2]) + [CH2]C1CCCC(F)C1	3.714
C-C	[CH2]N + FC1C[CH]CCC1	3.529

Nc1ccsc1CCO:

bond	radicals formed	bond dissociation enthalpy (eV)
C-H	Nc1c[c]sc1CCO + hydrogen atom ([H])	5.094
C-H	Nc1[c]csc1CCO + hydrogen atom ([H])	5.002
C-C	Nc1[c]scc1 + [CH2]CO	4.827
O-H	Nc1ccsc1CC[O] + hydrogen atom ([H])	4.569
C-N	amino radical ([NH2]) + OCCc1[c]ccs1	4.566
C-O	[CH2]Cc1sccc1N + hydroxyl radical ([OH])	4.180
C-H	Nc1ccsc1C[CH]O + hydrogen atom ([H])	4.150
N-H	[NH]c1ccsc1CCO + hydrogen atom ([H])	3.714
C-H	Nc1ccsc1[CH]CO + hydrogen atom ([H])	3.654
C-C	[CH2]c1sccc1N + [CH2]O	3.134

COC(=S)CCC#N:

bond	radicals formed	bond dissociation enthalpy (eV)
C-C	[CH2]CC(=S)OC + [C]#N	5.245
C-H	[CH2]OC(=S)CCC#N + hydrogen atom ([H])	4.328
C-O	methoxy radical (C[O]) + N#CCC[C]=S	4.190
C-H	COC(=S)C[CH]C#N + hydrogen atom ([H])	4.085
C-H	COC(=S)[CH]CC#N + hydrogen atom ([H])	3.918
C-C	CO[C]=S + [CH2]CC#N	3.916
C-C	[CH2]C(=S)OC + [CH2]C#N	3.129
C-O	methyl radical ([CH3]) + N#CCCC([O])=S	2.752